# Isomers, calculated (gas phase, 298.15 K)

## C18H28O3S (±0.3 kcal/mol)

isomer: ΔH relative to the lowest isomer listed (kcal/mol)
O=C(O[C@@]12OCC[C@@H]1CCCS2)[C@@H]1CC[C@@H]2CCCC[C@@H]2C1: 4.6
O=C(O[C@@]12OCC[C@H]1CCCS2)[C@@H]1CC[C@H]2CCCC[C@@H]2C1: 2.7
O=C(O[C@@]12OCC[C@H]1CCCS2)[C@@H]1CC[C@@H]2CCCC[C@H]2C1: 2.4
O=C(O[C@@]12OCC[C@H]1CCCS2)[C@H]1CC[C@@H]2CCCC[C@H]2C1: 0.0

## C5H15BOSi (±0.4 kcal/mol)

C[Si](C)(C)BCCO: 23.2
C[Si](C)(C)CBCO: 0.0

## C18H31N3S2 (±1 kcal/mol)

C=C[C@@]1(NC[C@@]23CCCC[C@H]2CNCN3)C[C@H]2SCCC[C@@H]2S1: 12.7
C1C[C@@H]2CCN[C@@H]3[C@H](NC[C@@H]4C[C@H]5CCS[C@H]5N4)CSC[C@]23C1: 0.0

## C12H24N2 (±0.2 kcal/mol)

CC[C@@]12CCC[C@@H](NN)[C@H]1[C@@H](C)CC2: 13.8
CC[C@@]12CCC[C@@H](NN)[C@H]1[C@H](C)CC2: 4.9
CC[C@@]12CCC[C@H](NN)[C@@H]1[C@@H](C)CC2: 0.6
CC[C@@]12CCC[C@@H](NN)[C@@H]1[C@@H](C)CC2: 0.0

## C11H9F3O2 (±0.3 kcal/mol)

O=C(/C=C/O)Cc1ccc(C(F)(F)F)cc1: 8.0
O=C(/C=C\O)Cc1ccc(C(F)(F)F)cc1: 0.0

## C10H14N4 (±0.2 kcal/mol)

c1ncc2c(n1)N[C@@H]1NCCCC[C@@H]21: 3.5
c1ncc2c(n1)N[C@@H]1NCCCC[C@H]21: 0.0

## C6H11NOS (±0.4 kcal/mol)

CN(/C=C/[C@@H]1CO1)CS: 26.3
C=CN[C@@H](C=C)[S@@](C)=O: 23.7
C=CCN/C=C\[S@@](C)=O: 22.9
C=C[C@@H](S)N/C=C\OC: 21.7
C=C[C@@H](S)N/C=C/CO: 13.1
CS/C=C/N(C)CC=O: 8.7
C=C[C@@H](O)N/C=C\SC: 7.6
CC(=O)CN(C)/C=C/S: 0.0

## C13H26N2O2S (±0.3 kcal/mol)

CN([C@@H]1CCCNC1)[C@@H]1CCC[C@H](S(C)(=O)=O)C1: 6.3
CN([C@@H]1CCCNC1)[C@H]1CCC[C@H](S(C)(=O)=O)C1: 2.7
CN([C@@H]1CCCNC1)[C@H]1CCC[C@@H](S(C)(=O)=O)C1: 1.3
CN([C@@H]1CCCNC1)[C@@H]1CCC[C@@H](S(C)(=O)=O)C1: 0.0